Isomers of C6H10N2O5, computed (gas phase, 298.15 K, machine-learned potential, ±0.6 kcal/mol):

isomer,ΔH relative to the lowest isomer listed (kcal/mol)
N[C@H](CC(=O)O)C(=O)NCC(=O)O,0.0
CC(=O)OCN(C)C(=O)C[N+](=O)[O-],90.8
COC(=O)CC(=O)N(C)C[N+](=O)[O-],92.8
CN(C)CC(=O)OC(=O)C[N+](=O)[O-],107.1
COCNC(=O)[C@H](C=O)C[N+](=O)[O-],109.5